## Bond dissociation enthalpies (computed, isolated molecules, 298.15 K, some bonds left out, ±2 kJ/mol)

### NNc1cnsc1

bond: radicals formed | bond dissociation enthalpy (kJ/mol)
- N-N: amino radical, [NH2] + [NH]c1cnsc1 | 222.1
- N-H: N[N]c1cnsc1 + hydrogen atom, [H] | 310.6
- N-H: [NH]Nc1cnsc1 + hydrogen atom, [H] | 337.4
- C-N: [NH]N + [c]1cnsc1 | 355.4
- C-H: NNc1[c]nsc1 + hydrogen atom, [H] | 462.6
- C-H: NNc1[c]snc1 + hydrogen atom, [H] | 491.1

### Cc1ccc(C=CC(=O)OC[SiH3])cc1

- C-O: Cc1ccc(C=CC([O])=O)cc1 + [CH2][SiH3] | 344.1
- C-H: [CH2]c1ccc(C=CC(=O)OC[SiH3])cc1 + hydrogen atom, [H] | 367.3
- C-O: Cc1ccc(C=C[C]=O)cc1 + [O]C[SiH3] | 384.9
- C-H: Cc1ccc(C=CC(=O)O[CH][SiH3])cc1 + hydrogen atom, [H] | 388.1
- Si-H: Cc1ccc(C=CC(=O)OC[SiH2])cc1 + hydrogen atom, [H] | 388.5
- C-C: methyl radical, [CH3] + O=C(C=Cc1cc[c]cc1)OC[SiH3] | 434.1
- C-H: Cc1ccc([C]=CC(=O)OC[SiH3])cc1 + hydrogen atom, [H] | 440.0
- C-C: [CH]=Cc1ccc(C)cc1 + O=[C]OC[SiH3] | 447.4
- C-H: Cc1ccc(C=[C]C(=O)OC[SiH3])cc1 + hydrogen atom, [H] | 470.4
- C-H: Cc1c[c]c(C=CC(=O)OC[SiH3])cc1 + hydrogen atom, [H] | 470.6
- C-H: Cc1[c]cc(C=CC(=O)OC[SiH3])cc1 + hydrogen atom, [H] | 471.6
- C-C: Cc1cc[c]cc1 + [CH]=CC(=O)OC[SiH3] | 501.0

### CC(=O)Nc1cccc(C(=O)OCO)c1

- C-N: acetyl radical, C[C]=O + [NH]c1cccc(C(=O)OCO)c1 | 351.8
- C-C: methyl radical, [CH3] + O=[C]Nc1cccc(C(=O)OCO)c1 | 369.5
- C-O: CC(=O)Nc1cccc(C([O])=O)c1 + [CH2]O | 390.1
- N-H: CC(=O)[N]c1cccc(C(=O)OCO)c1 + hydrogen atom, [H] | 408.5
- C-H: CC(=O)Nc1cccc(C(=O)O[CH]O)c1 + hydrogen atom, [H] | 409.7
- C-H: [CH2]C(=O)Nc1cccc(C(=O)OCO)c1 + hydrogen atom, [H] | 409.8
- C-O: CC(=O)Nc1cccc([C]=O)c1 + [O]CO | 417.2
- C-O: [CH2]OC(=O)c1cccc(NC(C)=O)c1 + hydroxyl radical, [OH] | 420.2
- O-H: CC(=O)Nc1cccc(C(=O)OC[O])c1 + hydrogen atom, [H] | 450.0
- C-C: CC(=O)Nc1c[c]ccc1 + O=[C]OCO | 455.9
- C-N: CC([NH])=O + O=C(OCO)c1c[c]ccc1 | 461.3
- C-H: CC(=O)Nc1c[c]cc(C(=O)OCO)c1 + hydrogen atom, [H] | 472.7
- C-H: CC(=O)Nc1[c]ccc(C(=O)OCO)c1 + hydrogen atom, [H] | 474.5
- C-H: CC(=O)Nc1[c]c(C(=O)OCO)ccc1 + hydrogen atom, [H] | 478.6
- C-H: CC(=O)Nc1cc[c]c(C(=O)OCO)c1 + hydrogen atom, [H] | 479.7

### CC=NOC(C)=O

- N-O: CC=[N] + CC([O])=O | 211.2
- C-O: CC=N[O] + acetyl radical, C[C]=O | 307.0
- C-H: [CH2]C=NOC(C)=O + hydrogen atom, [H] | 372.0
- C-C: CC=NO[C]=O + methyl radical, [CH3] | 384.6
- C-C: methyl radical, [CH3] + [CH]=NOC(C)=O | 410.9
- C-H: [CH2]C(=O)ON=CC + hydrogen atom, [H] | 413.1

### C=CC(NC=CC1CCC1)[Si](C)(C)C

- C-N: C=C[CH][Si](C)(C)C + [NH]C=CC1CCC1 | 219.8
- C-Si: C=C[CH]NC=CC1CCC1 + C[Si](C)C | 276.8
- C-H: C=C[C](NC=CC1CCC1)[Si](C)(C)C + hydrogen atom, [H] | 321.6
- N-H: C=CC([N]C=CC1CCC1)[Si](C)(C)C + hydrogen atom, [H] | 336.0
- C-H: C=CC(NC=C[C]1CCC1)[Si](C)(C)C + hydrogen atom, [H] | 345.2
- C-C: vinyl radical, [CH]=C + C[Si](C)(C)[CH]NC=CC1CCC1 | 361.3
- C-Si: C=CC(NC=CC1CCC1)[Si](C)C + methyl radical, [CH3] | 390.3
- C-N: C=CC([NH])[Si](C)(C)C + [CH]=CC1CCC1 | 396.0
- C-H: C=CC(NC=CC1C[CH]C1)[Si](C)(C)C + hydrogen atom, [H] | 419.6
- C-H: C=CC(NC=CC1[CH]CC1)[Si](C)(C)C + hydrogen atom, [H] | 421.0
- C-H: [CH2][Si](C)(C)C(C=C)NC=CC1CCC1 + hydrogen atom, [H] | 423.0
- C-C: [CH]=CNC(C=C)[Si](C)(C)C + [CH]1CCC1 | 433.3
- C-H: C=CC(N[C]=CC1CCC1)[Si](C)(C)C + hydrogen atom, [H] | 445.7
- C-H: C=[C]C(NC=CC1CCC1)[Si](C)(C)C + hydrogen atom, [H] | 448.0
- C-H: C=CC(NC=[C]C1CCC1)[Si](C)(C)C + hydrogen atom, [H] | 459.7
- C-H: [CH]=CC(NC=CC1CCC1)[Si](C)(C)C + hydrogen atom, [H] | 465.6

### C=CC(=C)OC

- C-O: C=CC(=C)[O] + methyl radical, [CH3] | 270.0
- C-O: C=[C]C=C + methoxy radical, C[O] | 387.7
- C-H: [CH2]OC(=C)C=C + hydrogen atom, [H] | 411.4
- C-H: C=[C]C(=C)OC + hydrogen atom, [H] | 450.7
- C-H: [CH]=CC(=C)OC + hydrogen atom, [H] | 470.0
- C-H: [CH]=C(C=C)OC + hydrogen atom, [H] | 475.8
- C-C: vinyl radical, [CH]=C + C=[C]OC | 482.9